Computed geometry and vibrations (isolated molecules, Å, at the energy minimum)

COCN=C=O, C3H5NO2

Harmonic vibrations (cm^-1): 29, 113, 162, 204, 395, 531, 605, 690, 884, 956, 1097, 1175, 1187, 1234, 1332, 1405, 1463, 1482, 1502, 1517, 1529, 2311, 3018, 3051, 3087, 3126, 3159
Zero-point energy: 222.8 kJ/mol
Entropy at 298.15 K (vibrations below 60 cm^-1 counted as 60): 339.7 J/(mol K)
Rotational constants (GHz): 8.015, 2.178, 1.911

11
COCN=C=O
H 0.7554 -1.2149 -0.7639
H -0.8658 1.7433 0.6655
C -0.7138 0.8054 0.1381
C -0.3920 -0.7539 1.9678
N -1.0069 -0.2991 1.0328
H 1.8865 -0.1099 -1.5723
H 0.1877 -0.1784 -2.0940
O 0.5979 0.8110 -0.3208
C 0.8630 -0.2378 -1.2368
O 0.1065 -1.2947 2.8747
H -1.4185 0.7290 -0.6911

CCc1cccc2cc(C(F)(F)F)[nH]c12, C11H10F3N

Harmonic vibrations (cm^-1): 12, 63, 82, 109, 125, 194, 213, 236, 270, 306, 330, 346, 393, 410, 490, 507, 547, 567, 597, 612, 615, 682, 698, 760, 761, 786, 797, 836, 873, 912, 955, 964, 977, 1024, 1075, 1094, 1101, 1120, 1162, 1184, 1212, 1225, 1264, 1270, 1288, 1343, 1363, 1368, 1407, 1417, 1455, 1479, 1498, 1504, 1516, 1543, 1618, 1646, 1663, 3023, 3039, 3082, 3115, 3124, 3172, 3190, 3205, 3266, 3680
Zero-point energy: 501.0 kJ/mol
Entropy at 298.15 K (vibrations below 60 cm^-1 counted as 60): 474.4 J/(mol K)
Rotational constants (GHz): 1.059, 0.387, 0.306

25
CCc1cccc2cc(C(F)(F)F)[nH]c12
C 1.0189 1.3974 2.4373
N 0.3762 0.7606 -0.9124
C 0.0008 -0.3012 -0.1234
H -2.3690 -2.6884 -0.7016
H -1.5206 -3.4095 1.5060
H 2.0034 -0.5120 2.6122
H 0.2534 1.1737 3.1785
H 2.3699 0.3360 1.1284
C 1.5622 0.1039 1.8286
F -0.9486 1.5461 -4.1648
H 1.0973 1.4259 -0.7055
H 0.2694 -2.1653 2.6424
C -0.3792 0.7392 -2.0614
H 0.5613 2.0322 1.6784
C -1.1062 -2.5342 1.0268
C -0.0810 -1.8202 1.6779
C 0.4979 -0.6901 1.1277
C -1.2471 -0.3130 -2.0387
H 1.8114 1.9654 2.9223
C -1.5832 -2.1366 -0.2054
C -0.1928 1.7841 -3.0973
C -1.0207 -0.9975 -0.8011
F -0.5059 3.0068 -2.6394
F 1.0854 1.8565 -3.5040
H -1.9533 -0.5598 -2.8114

N=C(CS)C(F)F, C3H5F2NS

Harmonic vibrations (cm^-1): 60, 70, 177, 234, 245, 264, 422, 558, 562, 646, 757, 805, 864, 953, 1048, 1096, 1103, 1163, 1225, 1275, 1366, 1381, 1418, 1455, 1727, 2705, 3073, 3125, 3146, 3407
Zero-point energy: 217.3 kJ/mol
Entropy at 298.15 K (vibrations below 60 cm^-1 counted as 60): 370.7 J/(mol K)
Rotational constants (GHz): 4.123, 1.132, 1.070

12
N=C(CS)C(F)F
N -1.3805 0.5021 0.8405
C 0.0910 -0.4356 -0.9532
C 0.9409 0.8894 1.0500
S -1.3145 -1.2274 -1.7578
F 1.6465 1.6966 0.2148
F 1.7789 -0.1134 1.4253
H 0.4978 0.2703 -1.6774
H 0.8750 -1.1635 -0.7542
H -1.4296 -2.2454 -0.8978
H 0.6399 1.4528 1.9282
C -0.2430 0.3092 0.3189
H -2.1025 0.0648 0.2627

CC(C)O[C@@H]1[C@@H](N)[C@@H](O)c2oc(NO)nc2[C@@H]1C, C11H19N3O4

Harmonic vibrations (cm^-1): 27, 38, 58, 75, 87, 114, 152, 161, 182, 213, 219, 226, 238, 247, 258, 291, 303, 327, 337, 360, 364, 395, 413, 442, 477, 485, 518, 573, 600, 630, 658, 688, 732, 753, 793, 821, 852, 878, 904, 912, 932, 946, 949, 974, 990, 1003, 1036, 1056, 1076, 1107, 1118, 1126, 1157, 1158, 1169, 1178, 1211, 1219, 1252, 1265, 1296, 1326, 1346, 1359, 1362, 1368, 1373, 1380, 1393, 1404, 1408, 1414, 1417, 1422, 1441, 1469, 1488, 1491, 1494, 1501, 1503, 1508, 1514, 1633, 1644, 1708, 2993, 3012, 3016, 3028, 3038, 3041, 3043, 3046, 3115, 3122, 3123, 3124, 3131, 3134, 3504, 3548, 3589, 3668, 3828
Zero-point energy: 822.4 kJ/mol
Entropy at 298.15 K (vibrations below 60 cm^-1 counted as 60): 571.3 J/(mol K)
Rotational constants (GHz): 0.821, 0.235, 0.205

37
CC(C)O[C@@H]1[C@@H](N)[C@@H](O)c2oc(NO)nc2[C@@H]1C
H -3.2086 0.7269 1.3881
C 0.9958 0.4188 -0.3490
N -2.6503 0.1618 0.7620
H -0.5227 1.5157 -3.8296
H 4.7471 -0.4920 2.9238
O 1.5950 -0.4740 3.1325
C 1.2328 1.8895 -0.6849
O 3.8399 -1.6671 4.2158
H -1.0521 0.2849 3.0453
C -1.2346 0.4911 0.8986
N 3.8979 -0.4519 3.4725
H -2.9405 0.3754 -0.1839
H 1.5169 -0.1889 -1.0934
C -1.0342 -0.2255 -2.6692
H -1.8825 -1.9979 -3.5563
H -2.2530 1.1641 -3.7511
N 2.8777 -0.0457 1.3464
H -1.0594 1.5639 1.0271
O -1.1740 0.5509 -1.4767
H -0.5542 -1.0772 -0.3678
H -1.1991 0.1794 -4.7749
H 0.7124 2.5419 0.0156
C 0.7658 -0.2066 2.0656
H -0.0129 -0.6180 -2.7160
H 2.2973 2.1102 -0.6238
C 2.8227 -0.3569 2.6004
C -0.4929 0.0163 -0.3549
O -1.1710 -1.5796 2.1713
H 3.7149 -1.3602 5.1168
H 0.8802 2.1178 -1.6883
H -3.0414 -0.9894 -2.6790
C -0.7062 -0.2440 2.1490
H -1.9025 -2.0100 -1.7924
C -1.2620 0.7173 -3.8298
C 1.5316 0.0660 0.9942
C -2.0227 -1.3781 -2.6710
H -2.0510 -1.5290 1.7673

CC(C)O[C@@H]1[C@@H](N)[C@H](O)c2oc(NO)nc2[C@@H]1C, C11H19N3O4

Harmonic vibrations (cm^-1): 32, 45, 68, 83, 122, 135, 150, 172, 184, 208, 226, 236, 241, 253, 260, 270, 278, 306, 312, 338, 396, 408, 427, 454, 471, 500, 526, 548, 570, 604, 608, 660, 719, 739, 756, 827, 849, 864, 899, 912, 935, 942, 951, 959, 1017, 1032, 1051, 1069, 1080, 1084, 1108, 1123, 1151, 1157, 1162, 1180, 1205, 1211, 1232, 1262, 1292, 1299, 1332, 1337, 1350, 1369, 1376, 1385, 1400, 1407, 1413, 1417, 1422, 1432, 1457, 1463, 1489, 1492, 1500, 1504, 1514, 1516, 1546, 1645, 1663, 1703, 3010, 3023, 3037, 3042, 3044, 3053, 3067, 3076, 3118, 3118, 3120, 3124, 3134, 3136, 3495, 3524, 3584, 3639, 3740
Zero-point energy: 821.7 kJ/mol
Entropy at 298.15 K (vibrations below 60 cm^-1 counted as 60): 566.0 J/(mol K)
Rotational constants (GHz): 0.698, 0.272, 0.249

37
CC(C)O[C@@H]1[C@@H](N)[C@H](O)c2oc(NO)nc2[C@@H]1C
C 0.3030 1.2378 1.1363
H -2.1338 -0.6915 2.2844
H -1.1748 -2.9925 -2.0582
O -1.6063 2.0123 1.9424
C 2.1532 0.9019 -0.5228
H 1.5193 1.1711 -1.3656
H 1.3142 -1.7748 -0.0032
H 0.0271 0.2673 -3.4454
C -0.0881 -2.9162 -2.0997
O -0.0110 5.1692 1.9015
C -0.2748 -0.7773 -3.4049
O -0.1291 -0.7217 -1.0561
H 2.0008 0.0036 1.4072
H 0.3264 -3.3927 -1.2119
N -1.0074 4.2322 2.2667
H -1.8847 4.5425 1.8671
H 0.5229 -0.9181 2.9277
H -0.3133 -2.3050 3.0589
H 0.6199 4.6481 1.3774
C -0.4318 -1.4654 1.2026
C 0.5805 -0.9811 0.1551
C 0.3234 -1.4581 -2.1946
N 0.2794 -1.7710 2.4378
N 0.4814 2.6059 1.3747
C -0.6713 2.9671 1.8367
H 2.6535 1.8010 -0.1699
C 1.3220 0.2911 0.5978
H 0.2671 -3.4651 -2.9714
H 1.4155 -1.3852 -2.2363
O -2.5398 -0.5265 0.3230
H -0.8789 -2.3876 0.8295
C -1.5891 -0.4498 1.3706
H -2.0263 -0.4547 -0.4915
H 2.9119 0.1970 -0.8642
C -0.9490 0.8829 1.4749
H -1.3628 -0.8230 -3.3586
H 0.0509 -1.2735 -4.3179

CC(C)O[C@@H]1[C@H](N)[C@@H](O)c2oc(NO)nc2[C@H]1C, C11H19N3O4

Harmonic vibrations (cm^-1): 33, 52, 59, 79, 81, 107, 138, 162, 193, 216, 223, 227, 232, 240, 244, 245, 266, 294, 301, 332, 363, 396, 404, 425, 439, 469, 498, 514, 551, 604, 648, 678, 727, 757, 788, 824, 855, 886, 895, 904, 932, 946, 964, 982, 991, 1030, 1034, 1055, 1062, 1092, 1111, 1137, 1143, 1157, 1163, 1182, 1209, 1219, 1242, 1249, 1277, 1312, 1329, 1360, 1373, 1379, 1383, 1387, 1390, 1400, 1406, 1408, 1411, 1421, 1434, 1450, 1484, 1487, 1491, 1502, 1505, 1508, 1516, 1634, 1653, 1705, 2993, 3006, 3017, 3021, 3037, 3038, 3043, 3049, 3116, 3117, 3122, 3125, 3128, 3138, 3500, 3543, 3586, 3830, 3843
Zero-point energy: 820.1 kJ/mol
Entropy at 298.15 K (vibrations below 60 cm^-1 counted as 60): 579.3 J/(mol K)
Rotational constants (GHz): 0.911, 0.227, 0.206

37
CC(C)O[C@@H]1[C@H](N)[C@@H](O)c2oc(NO)nc2[C@H]1C
N 0.4746 5.1739 -0.1097
O 2.0888 0.3664 -1.9299
O 1.5100 3.1066 -0.4128
C -0.8275 0.5432 0.7092
N 1.7537 -0.5914 1.5540
N -0.5193 3.0977 0.5369
H -0.3708 -0.5799 -1.0588
H 0.3592 -4.2269 1.0245
H -2.4186 0.7550 -0.7394
H -0.7341 0.3895 1.7873
H -2.8064 -0.3076 0.6232
C -0.0936 1.7835 0.3389
C -1.9811 -2.8584 -1.1235
C -0.1247 -0.6215 0.0081
H 2.7373 -0.7919 1.6763
C -0.5918 -4.1846 0.4967
H -0.3015 5.5623 0.4113
H 0.1642 -2.8729 -1.0188
O -0.6099 -1.8264 0.5807
C 2.0075 0.6496 -0.5330
H 2.0880 6.1316 -0.3184
C 1.4046 -0.5884 0.1403
C -0.6876 -2.9223 -0.3314
H 1.7975 -1.4524 -0.4089
H -0.6808 -5.0657 -0.1374
H 3.0118 0.8189 -0.1307
H -2.0304 -3.6786 -1.8394
H 1.2376 -1.3322 2.0124
H -2.7812 1.4510 0.8387
O 1.6599 5.7411 0.4469
H -2.0637 -1.9224 -1.6739
H -1.3962 -4.2032 1.2314
C 1.1300 1.7927 -0.2169
H 2.2675 1.1874 -2.3927
C -2.3025 0.6130 0.3363
H -2.8310 -2.9347 -0.4456
C 0.4604 3.7977 0.0683